Geometry and vibrations of C=C[C@H](OC/C=C\c1cccs1)C(F)F, C11H12F2OS, computed (isolated molecules, Å, at the energy minimum):

27
C11H12F2OS
C -0.777 -1.994 -0.132
C 0.139 -1.996 0.834
C 0.432 -0.800 1.685
O 1.748 -0.319 1.454
C 1.847 0.427 0.242
C 1.243 1.784 0.425
C 0.168 2.269 -0.211
C -0.574 1.593 -1.276
C -0.118 0.914 -2.377
C -1.162 0.373 -3.173
C -2.400 0.654 -2.669
S -2.299 1.579 -1.234
C 0.399 -1.130 3.162
F 0.496 0.006 3.892
F -0.788 -1.708 3.475
H -0.945 -2.865 -0.749
H -1.384 -1.119 -0.328
H 0.752 -2.873 1.012
H -0.311 -0.015 1.506
H 1.372 -0.120 -0.572
H 2.914 0.501 0.036
H 1.688 2.386 1.209
H -0.213 3.237 0.095
H 0.931 0.835 -2.621
H -1.002 -0.190 -4.080
H -3.360 0.372 -3.067
H 1.206 -1.799 3.461

Harmonic vibrations (cm^-1): 18, 44, 52, 66, 90, 104, 111, 178, 190, 228, 274, 285, 339, 375, 440, 447, 458, 499, 510, 570, 588, 600, 619, 699, 713, 756, 767, 782, 856, 870, 920, 936, 966, 972, 999, 1011, 1014, 1059, 1074, 1095, 1112, 1122, 1133, 1142, 1168, 1189, 1240, 1280, 1299, 1310, 1328, 1341, 1379, 1386, 1391, 1439, 1446, 1469, 1481, 1507, 1570, 1685, 1694, 3033, 3063, 3101, 3115, 3139, 3152, 3158, 3175, 3213, 3227, 3236, 3255
Zero-point energy: 130.9 kcal/mol
Entropy at 298.15 K (vibrations below 60 cm^-1 counted as 60): 516.1 J/(mol K)
Rotational constants (GHz): 0.877, 0.319, 0.296